## Conformers of NN[C@@H]1SCN[C@H]2CCCC[C@H]21 (computed, isolated molecules, atoms numbered as in the SMILES, hydrogens last, ±0.1 kcal/mol)

conformer,shape,energy above the lowest (kcal/mol)
1,H13-N1-N2-C3 -35°; N1-N2-C3-S4 -70°; N2 on C3 axial; C8 on C7 equatorial; C11 on C12 axial; N6 on C7 axial; C3 on C12 equatorial,0.00
2,H13-N1-N2-C3 -83°; N1-N2-C3-S4 -53°,2.68
3,H13-N1-N2-C3 150°; N1-N2-C3-S4 -73°; N2 on C3 axial; C8 on C7 equatorial; C11 on C12 axial; N6 on C7 axial; C3 on C12 equatorial,3.25
4,H13-N1-N2-C3 -32°; N1-N2-C3-S4 -171°; N2 on C3 axial; C8 on C7 equatorial; C11 on C12 axial; N6 on C7 axial; C3 on C12 equatorial,4.07
5,H13-N1-N2-C3 89°; N1-N2-C3-S4 -163°,4.11